Bond dissociation enthalpies (computed, gas phase, 298.15 K, machine-learned potential, ±2 kJ/mol)

O=Cc1cocc1C=O

bond: radicals formed, bond dissociation enthalpy (kJ/mol)
- C-H: O=Cc1[c]occ1C=O + [H], 502.7
- C-C: [CH]=O + O=Cc1[c]coc1, 441.0
- C-H: O=[C]c1cocc1C=O + [H], 379.7

O=Cc1cocc1CO

- C-H: O=Cc1co[c]c1CO + [H], 505.6
- C-H: O=Cc1[c]occ1CO + [H], 499.9
- C-C: O=Cc1[c]coc1 + [CH2]O, 464.2
- C-C: [CH]=O + OCc1[c]coc1, 457.0
- O-H: [O]Cc1cocc1C=O + [H], 449.1
- C-H: O=[C]c1cocc1CO + [H], 384.1
- C-O: [CH2]c1cocc1C=O + [OH], 355.4
- C-H: O=Cc1cocc1[CH]O + [H], 344.4

O=Cc1cocc1Cl

- C-H: O=Cc1co[c]c1Cl + [H], 510.9
- C-H: O=Cc1[c]occ1Cl + [H], 504.4
- C-C: [CH]=O + Clc1[c]coc1, 441.6
- C-Cl: O=Cc1[c]coc1 + [Cl], 420.6
- C-H: O=[C]c1cocc1Cl + [H], 378.6